Calculated positions (Å), relaxed molecules. Atoms in the order of the SMILES, hydrogens last

| atom | x (Å) | y (Å) | z (Å) |
| --- | --- | --- | --- |
| C1 | -2.600 | -1.873 | 0.925 |
| S2 | -0.948 | -1.547 | 0.396 |
| O3 | -0.087 | -1.565 | 1.541 |
| O4 | -0.670 | -2.379 | -0.744 |
| C5 | -1.050 | 0.149 | -0.251 |
| O6 | -1.973 | 0.155 | -1.305 |
| C7 | 0.327 | 0.583 | -0.635 |
| C8 | 1.152 | 1.249 | 0.180 |
| B9 | 2.609 | 1.612 | -0.244 |
| O10 | 2.981 | 1.404 | -1.535 |
| O11 | 3.532 | 2.125 | 0.622 |
| H12 | -2.828 | -1.247 | 1.783 |
| H13 | -2.614 | -2.924 | 1.207 |
| H14 | -3.280 | -1.687 | 0.100 |
| H15 | -1.454 | 0.764 | 0.552 |
| H16 | -1.650 | -0.460 | -1.972 |
| H17 | 0.657 | 0.288 | -1.625 |
| H18 | 0.784 | 1.503 | 1.171 |
| H19 | 3.901 | 1.632 | -1.682 |
| H20 | 3.208 | 2.217 | 1.517 |

Bonds of each atom but hydrogen, with their lengths:
C1: S2 1.765, H12 1.086, H13 1.088, H14 1.085
S2: C1 1.765, O3 1.433, O4 1.438, C5 1.818
O3: S2 1.433
O4: S2 1.438
C5: S2 1.818, O6 1.401, C7 1.494, H15 1.089
O6: C5 1.401, H16 0.963
C7: C5 1.494, C8 1.337, H17 1.084
C8: C7 1.337, B9 1.560, H18 1.087
B9: C8 1.560, O10 1.360, O11 1.366
O10: B9 1.360, H19 0.959
O11: B9 1.366, H20 0.956

Double bonds: S2=O3, S2=O4, C7=C8

SMILES: CS(=O)(=O)[C@H](O)/C=C/B(O)O

| atom | x (Å) | y (Å) | z (Å) |
| --- | --- | --- | --- |
| C1 | -0.323 | 1.015 | 2.582 |
| S2 | 0.772 | -0.061 | 1.714 |
| O3 | 2.098 | 0.194 | 2.184 |
| O4 | 0.222 | -1.384 | 1.758 |
| C5 | 0.678 | 0.506 | 0.063 |
| C6 | 0.116 | -0.290 | -0.839 |
| O7 | 0.087 | 0.086 | -2.154 |
| C8 | -0.560 | -0.767 | -2.993 |
| F9 | -0.487 | -0.261 | -4.203 |
| F10 | -1.837 | -0.909 | -2.655 |
| F11 | -0.009 | -1.975 | -2.990 |
| H12 | 0.012 | 2.041 | 2.457 |
| H13 | -0.259 | 0.723 | 3.629 |
| H14 | -1.333 | 0.875 | 2.207 |
| H15 | 1.134 | 1.455 | -0.175 |
| H16 | -0.311 | -1.250 | -0.583 |

Bonds of each atom but hydrogen, with their lengths:
C1: S2 1.764, H12 1.087, H13 1.089, H14 1.086
S2: C1 1.764, O3 1.430, O4 1.433, C5 1.748
O3: S2 1.430
O4: S2 1.433
C5: S2 1.748, C6 1.328, H15 1.079
C6: C5 1.328, O7 1.368, H16 1.081
O7: C6 1.368, C8 1.360
C8: O7 1.360, F9 1.314, F10 1.329, F11 1.328
F9: C8 1.314
F10: C8 1.329
F11: C8 1.328

Double bonds: S2=O3, S2=O4, C5=C6

SMILES: CS(=O)(=O)/C=C/OC(F)(F)F

| atom | x (Å) | y (Å) | z (Å) |
| --- | --- | --- | --- |
| C1 | 3.311 | 2.320 | -1.176 |
| C2 | 2.555 | 1.227 | -1.086 |
| C3 | 1.239 | 1.168 | -0.376 |
| C4 | 1.314 | 0.226 | 0.824 |
| S5 | -0.268 | 0.048 | 1.672 |
| C6 | -1.033 | -1.129 | 0.603 |
| O7 | -0.500 | -1.587 | -0.379 |
| C8 | -2.421 | -1.542 | 1.048 |
| C9 | -3.379 | -1.570 | -0.118 |
| F10 | -3.582 | -0.275 | -0.570 |
| H11 | 2.993 | 3.257 | -0.736 |
| H12 | 4.259 | 2.310 | -1.695 |
| H13 | 2.900 | 0.303 | -1.537 |
| H14 | 0.947 | 2.164 | -0.043 |
| H15 | 0.466 | 0.801 | -1.052 |
| H16 | 1.628 | -0.770 | 0.516 |
| H17 | 2.013 | 0.600 | 1.570 |
| H18 | -2.337 | -2.549 | 1.463 |
| H19 | -2.792 | -0.882 | 1.831 |
| H20 | -4.345 | -1.971 | 0.181 |
| H21 | -2.970 | -2.151 | -0.941 |

Bonds of each atom but hydrogen, with their lengths:
C1: C2 1.332, H11 1.083, H12 1.081
C2: C1 1.332, C3 1.496, H13 1.085
C3: C2 1.496, C4 1.527, H14 1.090, H15 1.091
C4: C3 1.527, S5 1.804, H16 1.089, H17 1.089
S5: C4 1.804, C6 1.764
C6: S5 1.764, O7 1.208, C8 1.515
O7: C6 1.208
C8: C6 1.515, C9 1.509, H18 1.092, H19 1.089
C9: C8 1.509, F10 1.387, H20 1.088, H21 1.087
F10: C9 1.387

Double bonds: C1=C2, C6=O7

SMILES: C=CCCSC(=O)CCF